Relaxed molecules: calculated positions (Å); atoms in no particular order

19
C8H9NO
O 0.512 -2.683 -1.238
H -0.848 0.497 2.470
C 0.603 -0.380 1.162
H -3.329 2.333 -1.968
H 0.092 1.669 1.566
C -1.401 1.246 -1.475
C 0.152 0.711 2.087
C -0.164 0.550 -1.143
N 0.242 -0.500 -2.075
H 2.284 -0.967 2.275
H -1.292 -0.766 0.222
H 0.484 -0.472 -3.051
C -0.254 -0.570 -0.049
H 1.967 -1.930 0.722
C 0.233 -1.517 -1.160
H 0.830 0.819 2.930
C -2.425 1.825 -1.735
C 1.682 -1.130 1.392
H 0.632 1.266 -0.937

Bonds of each atom but hydrogen, with their lengths:
O1: C15 1.201
C3: C7 1.500, C13 1.496, C18 1.334
C6: C8 1.458, C17 1.205
C7: H2 1.092, C3 1.500, H5 1.092, H16 1.087
C8: C6 1.458, N9 1.461, C13 1.568, H19 1.090
N9: C8 1.461, H12 1.006, C15 1.368
C13: C3 1.496, C8 1.568, H11 1.091, C15 1.539
C15: O1 1.201, N9 1.368, C13 1.539
C17: H4 1.063, C6 1.205
C18: C3 1.334, H10 1.081, H14 1.082

Double bonds: O1=C15, C3=C18
Triple bond: C6#C17

SMILES: C#C[C@@H]1NC(=O)[C@H]1C(=C)C

Atoms in the order of the SMILES: C17, C6, C8, N9, C15, O1, C13, C3, C18, C7


18
C8H8O2
C -0.124 -1.667 0.438
C -0.743 -1.694 -0.755
C 1.590 0.841 -0.320
C -0.823 0.761 0.736
H 0.324 -2.564 0.843
C 0.699 0.796 0.852
H -2.128 1.429 -0.893
H -0.065 -0.610 2.331
H 1.061 1.380 1.683
O 2.667 1.627 -0.056
H 3.200 1.612 -0.860
O 1.445 0.292 -1.379
H -1.982 -0.617 -2.197
C -1.519 0.604 -0.549
H -0.760 -2.608 -1.332
C -0.077 -0.451 1.261
C -1.454 -0.536 -1.258
H -1.306 1.406 1.455

Bonds of each atom but hydrogen, with their lengths:
C1: C2 1.344, H5 1.081, C16 1.469
C2: C1 1.344, H15 1.081, C17 1.449
C3: C6 1.473, O10 1.359, O12 1.202
C4: C6 1.527, C14 1.470, C16 1.517, H18 1.080
C6: C3 1.473, C4 1.527, H9 1.078, C16 1.525
O10: C3 1.359, H11 0.965
O12: C3 1.202
C14: C4 1.470, H7 1.082, C17 1.344
C16: C1 1.469, C4 1.517, C6 1.525, H8 1.082
C17: C2 1.449, H13 1.080, C14 1.344

Double bonds: C1=C2, C3=O12, C14=C17

SMILES: O=C(O)[C@@H]1[C@@H]2C=CC=C[C@@H]21

Atoms in the order of the SMILES: O12, C3, O10, C6, C16, C1, C2, C17, C14, C4


31
C11H17NO2
C 1.535 -2.120 2.340
H -0.939 -2.566 1.452
H 0.198 -3.586 3.435
H 3.016 1.773 0.720
H -3.019 3.548 -3.345
C -0.021 -3.110 1.229
H 1.047 -1.304 2.874
C 0.763 -3.447 2.517
H -0.034 -0.327 0.839
C -0.806 1.063 -1.239
N -1.610 1.951 -1.968
H -0.408 1.491 -0.336
H 2.599 -2.104 2.567
H -0.245 -3.915 0.534
H -2.031 1.646 -2.826
C -2.753 4.047 -2.415
H 1.378 1.518 1.532
C 1.110 -2.130 0.856
O 0.171 -1.138 -1.050
C -1.853 3.221 -1.532
C -0.562 -0.178 -1.670
H 2.666 -0.232 -0.640
O -1.385 3.656 -0.495
H 1.416 -4.306 2.368
H -0.964 -0.547 -2.605
H 1.863 -2.626 0.239
H -3.660 4.281 -1.862
C 0.734 -0.812 0.223
H -2.250 4.984 -2.640
C 1.924 0.088 0.083
C 2.118 1.181 0.817

Bonds of each atom but hydrogen, with their lengths:
C1: H7 1.090, C8 1.545, H13 1.088, C18 1.544
C6: H2 1.090, C8 1.545, H14 1.087, C18 1.542
C8: C1 1.545, H3 1.087, C6 1.545, H24 1.089
C10: N11 1.402, H12 1.076, C21 1.336
N11: C10 1.402, H15 1.003, C20 1.365
C16: H5 1.088, C20 1.507, H27 1.088, H29 1.087
C18: C1 1.544, C6 1.542, H26 1.093, C28 1.510
O19: C21 1.358, C28 1.430
C20: N11 1.365, C16 1.507, O23 1.218
C21: C10 1.336, O19 1.358, H25 1.083
O23: C20 1.218
C28: H9 1.097, C18 1.510, O19 1.430, C30 1.499
C30: H22 1.084, C28 1.499, C31 1.331
C31: H4 1.080, H17 1.083, C30 1.331

Double bonds: C10=C21, C20=O23, C30=C31

SMILES: C=C[C@@H](O/C=C/NC(C)=O)C1CCC1

Atoms in the order of the SMILES: C31, C30, C28, O19, C21, C10, N11, C20, C16, O23, C18, C1, C8, C6


20
C6H11NO2
H -1.708 0.609 1.792
C 0.091 0.028 0.833
H 4.063 -0.498 -0.972
H -2.346 -1.749 0.700
H 2.822 0.145 -2.070
H 1.202 -1.348 1.440
H 0.652 0.580 -1.146
C -2.943 -1.044 0.122
C -2.086 0.122 -0.282
H 3.543 1.196 -0.832
H 1.354 1.590 0.123
H -1.110 1.799 0.596
O 2.248 -0.257 -0.122
N 0.266 -0.973 1.595
O -2.021 0.534 -1.419
C 3.216 0.177 -1.052
C -1.238 0.741 0.821
C 1.106 0.553 -0.147
H -3.369 -1.519 -0.755
H -3.741 -0.688 0.774

Bonds of each atom but hydrogen, with their lengths:
C2: N14 1.270, C17 1.508, C18 1.505
C8: H4 1.090, C9 1.502, H19 1.085, H20 1.090
C9: C8 1.502, O15 1.211, C17 1.523
O13: C16 1.411, C18 1.400
N14: C2 1.270, H6 1.020
O15: C9 1.211
C16: H3 1.086, H5 1.092, H10 1.093, O13 1.411
C17: H1 1.087, C2 1.508, C9 1.523, H12 1.089
C18: C2 1.505, H7 1.098, H11 1.100, O13 1.400

Double bonds: C2=N14, C9=O15

SMILES: COCC(=N)CC(C)=O

Atoms in the order of the SMILES: C16, O13, C18, C2, N14, C17, C9, C8, O15


16
C4H7N3O2
H -2.092 -1.451 1.377
H -1.898 -3.771 0.593
H 0.043 2.409 0.547
N 1.903 2.456 -1.057
H -0.472 -3.299 -0.492
H 2.729 2.311 -1.608
O -1.495 0.898 1.524
C -1.347 -1.758 0.659
C -0.671 0.539 0.709
C 1.224 1.310 -0.749
N 0.233 1.487 0.195
H 1.927 3.217 -0.404
C -1.227 -3.012 0.225
N -0.523 -0.719 0.233
O 1.463 0.246 -1.294
H 0.203 -0.863 -0.459

Bonds of each atom but hydrogen, with their lengths:
N4: H6 1.003, C10 1.367, H12 1.003
O7: C9 1.213
C8: H1 1.079, C13 1.332, N14 1.393
C9: O7 1.213, N11 1.407, N14 1.353
C10: N4 1.367, N11 1.380, O15 1.219
N11: H3 1.005, C9 1.407, C10 1.380
C13: H2 1.078, H5 1.080, C8 1.332
N14: C8 1.393, C9 1.353, H16 1.013
O15: C10 1.219

Double bonds: O7=C9, C8=C13, C10=O15

SMILES: C=CNC(=O)NC(N)=O

Atoms in the order of the SMILES: C13, C8, N14, C9, O7, N11, C10, N4, O15


28
C11H15NS
H -1.486 1.762 3.012
H -2.567 2.019 1.637
C 2.139 -0.019 -2.769
C -0.516 -0.129 -0.274
H -2.804 -1.594 0.648
C -3.058 -0.618 1.061
H -1.319 -0.538 -0.872
H 3.573 -0.439 -1.206
S 2.216 0.354 -4.451
H 4.480 0.593 -5.324
C 4.420 0.076 -3.188
H -3.164 1.215 3.096
C -2.303 1.325 2.435
C 3.927 0.371 -4.428
H 0.192 0.559 1.562
C -1.899 -0.038 1.862
C -0.665 0.152 1.027
H -3.927 -0.739 1.707
H -2.414 -1.099 3.679
C 3.396 -0.153 -2.232
C -1.553 -0.982 3.019
H -0.724 -0.588 3.609
H 1.563 0.520 -0.371
C 0.743 0.093 -0.957
H -1.269 -1.965 2.644
H -3.338 0.041 0.238
H 5.475 0.016 -2.969
N 0.881 -0.192 -2.200

Bonds of each atom but hydrogen, with their lengths:
C3: S9 1.725, C20 1.373, N28 1.391
C4: H7 1.082, C17 1.339, C24 1.449
C6: H5 1.090, C16 1.524, H18 1.090, H26 1.091
S9: C3 1.725, C14 1.711
C11: C14 1.367, C20 1.419, H27 1.079
C13: H1 1.092, H2 1.090, H12 1.091, C16 1.533
C14: S9 1.711, H10 1.076, C11 1.367
C16: C6 1.524, C13 1.533, C17 1.502, C21 1.533
C17: C4 1.339, H15 1.089, C16 1.502
C20: C3 1.373, H8 1.080, C11 1.419
C21: C16 1.533, H19 1.091, H22 1.091, H25 1.090
C24: C4 1.449, H23 1.095, N28 1.283
N28: C3 1.391, C24 1.283

Double bonds: C4=C17, C24=N28
Aromatic bonds: C3:S9, C3:C20, S9:C14, C11:C14, C11:C20

SMILES: CC(C)(C)/C=C/C=N/c1cccs1

Atoms in the order of the SMILES: C21, C16, C6, C13, C17, C4, C24, N28, C3, C20, C11, C14, S9


20
C7H11NO
C 0.477 0.439 0.517
C -2.511 -2.476 -1.399
H 1.302 1.051 2.344
H -3.473 -2.241 -0.940
C -1.242 -1.389 0.492
H -2.227 -3.472 -1.057
H 1.994 3.194 1.244
C 2.221 2.251 0.741
H -2.605 -2.469 -2.479
C 1.292 1.195 1.267
N 2.223 2.489 -0.692
H 0.441 0.549 -0.555
C -1.476 -1.467 -0.967
H 3.240 2.000 1.045
H -0.334 -0.627 2.203
H -1.823 -2.073 1.098
O -0.892 -0.778 -1.784
H 1.294 2.729 -1.011
H 2.487 1.648 -1.189
C -0.387 -0.555 1.120

Bonds of each atom but hydrogen, with their lengths:
C1: C10 1.341, H12 1.078, C20 1.448
C2: H4 1.091, H6 1.091, H9 1.084, C13 1.509
C5: C13 1.480, H16 1.083, C20 1.349
C8: H7 1.093, C10 1.502, N11 1.453, H14 1.093
C10: C1 1.341, H3 1.087, C8 1.502
N11: C8 1.453, H18 1.011, H19 1.012
C13: C2 1.509, C5 1.480, O17 1.218
O17: C13 1.218
C20: C1 1.448, C5 1.349, H15 1.087

Double bonds: C1=C10, C5=C20, C13=O17

SMILES: CC(=O)/C=C\C=C\CN

Atoms in the order of the SMILES: C2, C13, O17, C5, C20, C1, C10, C8, N11


16
C5H6BrNO3
H 2.439 0.945 1.953
O -0.496 -0.878 0.437
H -2.436 -0.669 -0.078
H 0.867 0.646 0.183
C -1.448 -0.311 -0.322
Br 1.602 -1.156 -1.369
O -2.227 1.956 -2.823
N -2.440 1.111 -1.962
H 1.544 -1.985 1.651
C 0.825 -0.436 0.293
O -3.547 0.690 -1.654
H 2.953 -0.484 3.006
C 1.616 -0.926 1.446
C -1.272 0.600 -1.283
H -0.351 1.010 -1.654
C 2.373 -0.112 2.175

Bonds of each atom but hydrogen, with their lengths:
O2: C5 1.343, C10 1.400
C5: O2 1.343, H3 1.079, C14 1.336
Br6: C10 1.971
O7: N8 1.225
N8: O7 1.225, O11 1.224, C14 1.444
C10: O2 1.400, H4 1.088, Br6 1.971, C13 1.482
O11: N8 1.224
C13: H9 1.081, C10 1.482, C16 1.329
C14: C5 1.336, N8 1.444, H15 1.074
C16: H1 1.082, H12 1.080, C13 1.329

Double bonds: C5=C14, N8=O11, C13=C16

SMILES: C=C[C@@H](Br)O/C=C/[N+](=O)[O-]

Atoms in the order of the SMILES: C16, C13, C10, Br6, O2, C5, C14, N8, O11, O7